# Calculated isomers (gas phase, 298.15 K)

## C9H12N2O2 (±0.6 kcal/mol)

isomer: ΔH relative to the lowest isomer listed (kcal/mol)
- O=C(NCO)NCc1ccccc1: 0.0
- Nc1ccc(CN(C=O)CO)cc1: 11.2
- N=C(Cc1ccc(N)cc1)OCO: 13.6
- NCN(C=O)COc1ccccc1: 21.1
- CC(=O)ONCc1ccc(N)cc1: 38.1
- Nc1ccc(C[C@@H](CO)N=O)cc1: 66.4
- COc1ccc(CN(C)N=O)cc1: 74.7
- O=[N+]([O-])CNCCc1ccccc1: 77.3
- NCC[C@@H](N=O)Oc1ccccc1: 77.3
- COC[C@@H](N=O)c1ccc(N)cc1: 77.7
- Cc1ccc(CN(C)[N+](=O)[O-])cc1: 88.6
- CN(CCc1ccccc1)[N+](=O)[O-]: 89.3

## C13H16 (±0.2 kcal/mol)

- C/C=C/c1cccc(C2CCC2)c1: 0.0
- C/C=C\c1cccc(C2CCC2)c1: 1.7

## C7H14N2O2 (±0.2 kcal/mol)

- COC(=O)[C@@H]1CC[C@@H](N)NC1: 0.0
- COC(=O)[C@@H]1CC[C@H](N)NC1: 2.0

## C6H13NO3S (±0.2 kcal/mol)

- C/N=C(\CCO)CS(C)(=O)=O: 0.0
- C/N=C(/CCO)CS(C)(=O)=O: 2.6

## C7H14N2O (±0.2 kcal/mol)

- C=C[C@@H](N)N/C=C\COC: 0.0
- C=C[C@@H](N)N/C=C/COC: 0.2

## C12H25NO2Si (±0.3 kcal/mol)

- CC(C)[C@@H]1CN[C@@H]([Si](C)(C)C)[C@@H](C(=O)O)C1: 0.0
- CC(C)[C@@H]1CN[C@@H]([Si](C)(C)C)[C@H](C(=O)O)C1: 1.9
- CC(C)[C@@H]1CN[C@H]([Si](C)(C)C)[C@@H](C(=O)O)C1: 2.7

## C6H12F2OSi (±0.2 kcal/mol)

- C[Si](C)(C)[C@@H]1O[C@H]1C(F)F: 0.0
- C[Si](C)(C)[C@@H]1O[C@@H]1C(F)F: 2.0

## C13H22N2O2S (±0.3 kcal/mol)

- CC(=O)[C@@H]1CC[C@@]23COCC[C@H]2NCSC[C@@]13N: 0.0
- CC(=O)[C@@H]1CC[C@@]23COCC[C@@H]2NCSC[C@@]13N: 0.8
- CC(=O)[C@@H]1CC[C@@]23COCC[C@@H]2NCSC[C@]13N: 6.9
- CC(=O)[C@@H]1CC[C@@]23COCC[C@H]2NCSC[C@]13N: 14.9